**Heats of reaction, computed (gas phase, 298.15 K, machine-learned potential, ±0.6 kcal/mol)**

| reaction | ΔH (kcal/mol) | ΔG (kcal/mol) |
| --- | --- | --- |
| ethane (CC) + CC1CCC(=O)N1 ⇌ CCC1CCC(=O)N1 + methane (C) | -2.7 | -1.9 |
| CCC1CC(Cl)C(=O)N1 + hydrogen chloride (Cl) ⇌ CCC1CCC(=O)N1 + chlorine (ClCl) | 27.4 | 26.8 |
| dimethyl ether (COC) + Cc1cncs1 ⇌ COCc1cncs1 + methane (C) | -4.2 | -2.4 |
| COCc1cnc([N+](=O)[O-])s1 + water (O) ⇌ COCc1cncs1 + nitric acid (O[N+](=O)[O-]) | 23.7 | 22.4 |
| acetonitrile (CC#N) + CC(=S)S(C)=O ⇌ CS(=O)C(=S)CC#N + methane (C) | 3.5 | 5.1 |
| N#CCC(=S)S(=O)CCl + hydrogen chloride (Cl) ⇌ CS(=O)C(=S)CC#N + chlorine (ClCl) | 23.2 | 22.5 |